Geometry and vibrations, computed (isolated molecules, Å, at the energy minimum)

CCOC(=N)COC(C)=O, C6H11NO3:

Harmonic vibrations (cm^-1): 36, 43, 66, 93, 94, 131, 190, 208, 260, 273, 341, 396, 494, 559, 605, 634, 693, 815, 884, 890, 939, 973, 1013, 1039, 1064, 1074, 1116, 1139, 1150, 1189, 1260, 1276, 1303, 1345, 1393, 1413, 1427, 1471, 1482, 1489, 1496, 1499, 1507, 1529, 1727, 1810, 3052, 3065, 3067, 3075, 3108, 3123, 3133, 3140, 3143, 3184, 3526
Zero-point energy: 109.3 kcal/mol
Entropy at 298.15 K (vibrations below 60 cm^-1 counted as 60): 451.3 J/(mol K)
Rotational constants (GHz): 4.227, 0.508, 0.459

21
C6H11NO3
C -1.076 -3.277 2.083
C -0.601 -2.705 0.773
O -0.436 -1.292 0.965
C -0.044 -0.602 -0.117
N 0.163 -1.146 -1.240
C 0.092 0.847 0.259
O 0.487 1.570 -0.903
C 0.655 2.897 -0.711
C 1.034 3.580 -1.989
O 0.499 3.430 0.356
H -1.214 -4.353 1.985
H -2.026 -2.833 2.375
H -0.350 -3.093 2.872
H 0.352 -3.128 0.458
H -1.316 -2.868 -0.032
H 0.449 -0.436 -1.906
H 0.835 0.960 1.047
H -0.855 1.227 0.639
H 1.288 4.613 -1.780
H 0.193 3.540 -2.678
H 1.871 3.067 -2.455

c1cc2sncc2c2c1CCCN2, C10H10N2S:

Harmonic vibrations (cm^-1): 88, 101, 166, 219, 246, 303, 323, 363, 426, 462, 486, 500, 519, 572, 583, 621, 658, 720, 746, 762, 794, 824, 881, 884, 888, 919, 945, 961, 1012, 1084, 1106, 1122, 1169, 1207, 1219, 1224, 1253, 1278, 1306, 1322, 1365, 1381, 1383, 1389, 1437, 1453, 1486, 1494, 1517, 1526, 1533, 1611, 1652, 2982, 3023, 3050, 3076, 3095, 3106, 3168, 3184, 3210, 3610
Zero-point energy: 115.8 kcal/mol
Entropy at 298.15 K (vibrations below 60 cm^-1 counted as 60): 410.4 J/(mol K)
Rotational constants (GHz): 1.688, 0.514, 0.400

23
C10H10N2S
C -1.992 -0.297 -0.623
C -2.247 0.892 -1.276
C -1.211 1.833 -1.302
S -1.161 3.410 -1.994
N 0.396 3.736 -1.511
C 0.885 2.715 -0.854
C 0.027 1.582 -0.696
C 0.268 0.345 -0.050
C -0.759 -0.593 -0.013
C -0.555 -1.923 0.672
C 0.642 -1.888 1.614
C 1.828 -1.255 0.909
N 1.490 0.117 0.569
H -2.773 -1.047 -0.574
H -3.204 1.086 -1.737
H 1.891 2.798 -0.466
H -1.459 -2.193 1.219
H -0.403 -2.702 -0.081
H 0.407 -1.294 2.498
H 0.899 -2.894 1.944
H 2.076 -1.843 0.016
H 2.703 -1.238 1.556
H 2.251 0.651 0.183

CS(=O)(=O)CC(=O)O/N=C/CCl, C5H8ClNO4S:

Harmonic vibrations (cm^-1): 18, 34, 51, 61, 99, 142, 153, 192, 237, 244, 279, 335, 352, 370, 442, 456, 500, 533, 612, 707, 745, 761, 827, 879, 909, 957, 966, 984, 990, 994, 1100, 1124, 1193, 1210, 1238, 1284, 1302, 1359, 1360, 1389, 1444, 1459, 1466, 1485, 1691, 1832, 3065, 3095, 3101, 3150, 3168, 3172, 3176, 3185
Zero-point energy: 88.5 kcal/mol
Entropy at 298.15 K (vibrations below 60 cm^-1 counted as 60): 490.5 J/(mol K)
Rotational constants (GHz): 2.249, 0.231, 0.225

20
C5H8ClNO4S
C 3.145 0.629 -1.167
S 1.590 1.135 -1.824
O 1.796 2.275 -2.664
O 0.905 -0.021 -2.318
C 0.681 1.718 -0.394
C 0.369 0.580 0.542
O 1.163 0.056 1.264
O -0.939 0.241 0.408
N -1.293 -0.859 1.229
C -2.481 -1.211 0.939
C -3.054 -2.358 1.690
Cl -4.511 -1.822 2.571
H 3.690 0.213 -2.011
H 2.981 -0.122 -0.400
H 3.661 1.498 -0.770
H -0.214 2.171 -0.813
H 1.288 2.465 0.111
H -3.071 -0.703 0.182
H -3.368 -3.149 1.015
H -2.338 -2.737 2.410